Deprotonation enthalpies, computed (isolated molecules, 298.15 K, ±0.4 kcal/mol):

Oc1cnn[nH]1:

ion formed: atom; deprotonation enthalpy (kcal/mol)
- [O-]c1cnn[nH]1: O; 332.5
- Oc1cnn[n-]1: N; 337.0

Oc1cnncc1F:

- [O-]c1cnncc1F: O; 327.7